## Isomers of C10H13Cl2N3O2 (calculated, gas phase, 298.15 K, ±0.012 eV)

| isomer | enthalpy above the lowest of these (eV) |
| --- | --- |
| CC1(C)C[C@H](C#N)[C@@H](Cl)[C@@]1(Cl)C(=O)N/C=N/O | 0.000 |
| CC1(C)C[C@H](C#N)[C@H](Cl)[C@]1(Cl)C(=O)N/C=N\O | 0.019 |
| CC1(C)C[C@H](C#N)[C@@H](Cl)[C@]1(Cl)C(=O)N/C=N/O | 0.030 |
| CC1(C)C[C@H](C#N)[C@H](Cl)[C@]1(Cl)C(=O)N/C=N/O | 0.157 |